Geometry and vibrations (calculated, gas phase, Å, at the energy minimum)

CO[C@H](NO)[C@H]1C[C@@H](C)[C@](F)(COc2ccncn2)C[C@H]1C(F)F, C15H22F3N3O3:

46
CO[C@H](NO)[C@H]1C[C@@H](C)[C@](F)(COc2ccncn2)C[C@H]1C(F)F C15H22F3N3O3
C 1.523 -5.570 -2.066
H -3.406 5.010 1.002
C 1.342 0.050 0.628
C -1.439 2.531 1.765
F -2.706 0.032 -1.583
H 0.287 2.555 0.571
O 0.455 3.490 2.817
H 1.393 -0.894 -2.720
H 2.675 -0.201 -1.698
C 0.295 -4.214 -3.378
H 0.719 0.996 2.431
O -1.934 3.630 1.055
H 2.056 0.853 0.408
H 2.877 -4.579 -0.705
H 1.411 -1.923 1.509
H -0.454 0.368 -2.306
C 1.721 -3.230 -1.937
C -0.019 0.748 -1.382
H -0.460 -0.140 1.792
H 2.376 -0.708 2.351
N 0.814 -3.082 -2.883
C 0.769 -0.376 -0.723
H 2.954 -1.406 0.836
H -3.919 3.413 1.590
C -3.122 4.160 1.615
N 0.590 -5.455 -3.028
C 2.131 -4.485 -1.479
C -1.103 1.371 -0.497
H -0.721 2.168 3.624
H -0.451 -4.090 -4.152
H -2.961 4.485 2.643
C 1.816 -0.870 -1.720
O 2.315 -2.160 -1.382
H 0.691 1.534 -1.653
C -2.291 0.438 -0.353
H 1.781 -6.577 -1.766
F -3.349 1.107 0.197
C 0.247 0.648 1.512
H 0.350 4.422 3.017
C 2.069 -1.066 1.369
H -2.115 -0.451 0.246
H -2.260 1.870 2.070
F -0.116 -1.443 -0.492
N -0.866 2.976 3.028
C -0.469 1.810 0.832
H -1.495 2.254 -1.004

Harmonic vibrations (cm^-1): 18, 24, 46, 49, 53, 71, 93, 102, 115, 132, 146, 154, 183, 198, 208, 227, 232, 244, 260, 280, 293, 296, 302, 311, 332, 371, 386, 392, 415, 423, 490, 502, 523, 555, 567, 578, 594, 612, 624, 683, 687, 724, 748, 787, 845, 849, 850, 854, 899, 914, 933, 968, 976, 981, 1005, 1013, 1018, 1032, 1039, 1056, 1067, 1076, 1083, 1094, 1105, 1116, 1128, 1138, 1161, 1180, 1183, 1189, 1190, 1194, 1218, 1231, 1245, 1252, 1277, 1293, 1299, 1325, 1337, 1341, 1342, 1358, 1366, 1371, 1384, 1388, 1398, 1402, 1405, 1415, 1418, 1425, 1435, 1463, 1474, 1477, 1486, 1496, 1497, 1503, 1506, 1513, 1517, 1523, 1616, 1633, 3010, 3012, 3020, 3025, 3042, 3045, 3053, 3078, 3079, 3087, 3091, 3108, 3116, 3137, 3142, 3144, 3147, 3184, 3192, 3226, 3508, 3844
Zero-point energy: 237.4 kcal/mol
Entropy at 298.15 K (vibrations below 60 cm^-1 counted as 60): 669.5 J/(mol K)
Rotational constants (GHz): 0.518, 0.122, 0.107

CO[C@H](NO)OC(=O)[C@H]1OC[C@H](C#N)[C@H](Br)[C@@H]1[N+](=O)[O-], C9H12BrN3O7:

32
CO[C@H](NO)OC(=O)[C@H]1OC[C@H](C#N)[C@H](Br)[C@@H]1[N+](=O)[O-] C9H12BrN3O7
H 0.844 3.011 1.997
C 0.823 1.926 1.957
H -0.806 -0.556 3.758
O -1.455 -2.543 2.242
O 0.441 -0.029 -1.803
C 0.178 0.179 0.520
N 1.046 2.118 5.410
H -1.278 -2.379 -3.248
H 0.071 -2.570 -2.100
H 1.847 1.544 1.993
H -1.107 -0.039 -3.166
C 0.585 1.767 4.409
Br 1.562 -1.052 3.313
C -0.194 -2.452 -3.150
H -1.688 -0.096 1.523
O -1.667 -0.118 -0.982
C -0.138 -0.154 3.003
N 0.559 0.919 -3.957
C -0.023 -0.129 -3.184
O -0.171 -2.450 0.493
H 1.190 -0.229 0.510
O 0.185 2.151 -3.340
H 1.567 0.863 -3.853
C 0.010 1.365 3.127
C -0.665 -0.463 1.610
H -0.269 2.610 -4.050
N -0.771 -1.948 1.431
C -0.476 -0.013 -0.840
O 0.434 -1.302 -3.710
H 0.170 -3.301 -3.717
O 0.194 1.579 0.740
H -0.996 1.791 3.064

Harmonic vibrations (cm^-1): 14, 34, 45, 46, 71, 77, 98, 107, 117, 129, 138, 151, 156, 181, 209, 231, 246, 280, 313, 336, 350, 356, 386, 390, 470, 486, 491, 528, 540, 565, 585, 593, 678, 692, 746, 774, 805, 883, 899, 910, 972, 979, 1005, 1024, 1029, 1039, 1078, 1082, 1122, 1148, 1167, 1175, 1187, 1207, 1232, 1243, 1254, 1282, 1294, 1307, 1324, 1326, 1352, 1365, 1381, 1392, 1407, 1412, 1416, 1443, 1482, 1502, 1505, 1506, 1522, 1618, 1799, 2299, 3036, 3039, 3049, 3076, 3094, 3115, 3120, 3142, 3142, 3170, 3495, 3830
Zero-point energy: 147.7 kcal/mol
Entropy at 298.15 K (vibrations below 60 cm^-1 counted as 60): 625.0 J/(mol K)
Rotational constants (GHz): 0.491, 0.165, 0.142

CO[C@H](NO)OC(=O)[C@H]1OC[C@@H](C#N)[C@H](Br)[C@H]1[N+](=O)[O-], C9H12BrN3O7:

32
CO[C@H](NO)OC(=O)[C@H]1OC[C@@H](C#N)[C@H](Br)[C@H]1[N+](=O)[O-] C9H12BrN3O7
H 2.484 -2.692 -1.615
H 3.967 -2.696 -0.633
H -3.239 1.033 2.017
H 1.801 2.087 -3.448
C -0.185 1.025 0.837
O 1.064 -0.943 2.891
N 2.903 1.021 -2.348
H -3.019 2.475 0.061
C 0.331 0.412 -0.469
H 3.588 1.455 -1.736
O -0.381 0.027 -1.360
O 1.664 0.355 -0.441
C -4.302 0.104 0.486
H 1.612 -0.613 -2.264
O 3.407 -0.867 -1.273
C -3.034 0.558 1.056
C 3.039 -2.172 -0.833
H -1.919 -1.180 0.369
H -2.284 1.161 -0.884
Br -2.796 -1.839 2.592
N -5.295 -0.222 -0.006
C -0.763 -0.041 1.791
O 0.282 -2.034 1.184
O 1.868 1.991 -2.496
O -1.148 2.026 0.626
C -2.396 1.586 0.111
H 2.439 -2.125 0.074
C 2.351 -0.100 -1.652
H -0.893 0.414 2.769
H 0.651 1.512 1.332
C -2.069 -0.607 1.279
N 0.272 -1.109 1.981

Harmonic vibrations (cm^-1): 19, 31, 41, 52, 61, 69, 85, 106, 119, 133, 142, 152, 171, 186, 216, 236, 254, 283, 304, 323, 335, 340, 362, 380, 442, 462, 495, 517, 549, 556, 595, 605, 698, 719, 753, 785, 851, 859, 898, 919, 936, 967, 975, 1023, 1025, 1050, 1082, 1083, 1131, 1157, 1165, 1181, 1186, 1214, 1223, 1228, 1243, 1280, 1283, 1291, 1325, 1345, 1362, 1372, 1380, 1394, 1405, 1412, 1420, 1431, 1484, 1505, 1510, 1512, 1520, 1620, 1796, 2299, 3039, 3062, 3092, 3115, 3119, 3126, 3126, 3144, 3153, 3173, 3494, 3832
Zero-point energy: 147.8 kcal/mol
Entropy at 298.15 K (vibrations below 60 cm^-1 counted as 60): 627.5 J/(mol K)
Rotational constants (GHz): 0.467, 0.179, 0.147

CO[C@H](NO)OC(=O)[C@H]1OC[C@@H](C#N)[C@H](Br)[C@@H]1[N+](=O)[O-], C9H12BrN3O7:

32
CO[C@H](NO)OC(=O)[C@H]1OC[C@@H](C#N)[C@H](Br)[C@@H]1[N+](=O)[O-] C9H12BrN3O7
Br -2.491 -2.396 -1.457
H 0.888 2.225 -2.749
H -1.351 -3.330 1.181
H -1.953 3.733 -0.099
N 1.307 2.780 -2.008
H 1.407 2.733 0.058
H 0.321 -1.230 -1.575
C 1.031 0.308 0.519
H -0.504 4.511 -0.774
O 2.710 2.539 -2.096
O 0.920 -1.842 1.662
O -0.511 2.436 -0.655
H 3.066 3.414 -2.269
O 0.951 0.928 1.541
O 1.620 -3.248 -1.666
N 0.641 -3.170 -0.942
H -1.486 -0.591 -0.141
H 2.155 -1.447 0.130
C -1.253 -1.657 -0.163
C -0.390 -1.667 2.182
H -0.469 3.829 0.877
N -3.799 -1.614 2.206
C 1.131 -1.217 0.432
O 0.054 -4.111 -0.439
O 1.066 0.848 -0.711
C -1.453 -2.249 1.233
H -0.589 -0.611 2.366
H -0.409 -2.199 3.128
C -0.869 3.712 -0.131
C -2.777 -1.916 1.757
C 0.181 -1.767 -0.643
C 0.853 2.266 -0.755

Harmonic vibrations (cm^-1): 12, 21, 40, 52, 55, 72, 87, 93, 105, 134, 145, 164, 182, 194, 218, 228, 267, 277, 296, 322, 347, 357, 376, 397, 454, 476, 493, 521, 541, 575, 607, 626, 650, 712, 773, 810, 836, 894, 902, 918, 954, 982, 990, 1018, 1033, 1035, 1073, 1075, 1076, 1146, 1162, 1186, 1188, 1226, 1238, 1244, 1257, 1270, 1283, 1306, 1315, 1331, 1356, 1367, 1377, 1387, 1393, 1401, 1414, 1422, 1476, 1494, 1504, 1518, 1520, 1622, 1819, 2297, 3036, 3071, 3073, 3082, 3105, 3113, 3124, 3150, 3159, 3169, 3489, 3829
Zero-point energy: 147.8 kcal/mol
Entropy at 298.15 K (vibrations below 60 cm^-1 counted as 60): 626.2 J/(mol K)
Rotational constants (GHz): 0.363, 0.187, 0.176

CO[C@H](NO)OC(=O)[C@H]1OC[C@@H](C#N)[C@@H](Br)[C@@H]1[N+](=O)[O-], C9H12BrN3O7:

32
CO[C@H](NO)OC(=O)[C@H]1OC[C@@H](C#N)[C@@H](Br)[C@@H]1[N+](=O)[O-] C9H12BrN3O7
Br -1.525 1.739 0.540
C -1.226 -0.540 -1.091
H 3.990 -0.311 -0.975
C -1.903 -1.451 1.548
O -1.068 -2.090 -2.822
C -2.971 -0.743 0.715
C -3.922 -0.036 1.569
O 1.033 -0.650 1.650
O 4.832 0.364 0.650
C 0.785 -0.602 0.481
O 2.913 1.800 -0.838
H -0.625 0.157 -1.670
O -1.055 -2.191 0.682
H 1.040 2.703 -0.871
H -3.065 0.585 -0.998
N -4.672 0.502 2.265
H 2.150 3.279 0.397
O 1.468 0.101 -0.442
C -0.320 -1.404 -0.209
O -3.062 -1.468 -2.247
H -3.524 -1.499 0.153
C -2.324 0.181 -0.319
C 2.658 0.769 0.027
H 2.503 1.102 1.053
C 2.079 2.933 -0.636
N -1.846 -1.453 -2.139
H -1.330 -0.736 2.139
H 0.202 -2.095 -0.872
N 3.700 -0.213 -0.006
H 2.443 3.707 -1.303
H -2.362 -2.177 2.212
H 5.002 -0.265 1.355

Harmonic vibrations (cm^-1): 24, 42, 45, 56, 75, 82, 89, 98, 109, 121, 142, 152, 167, 198, 210, 250, 262, 284, 293, 301, 360, 376, 385, 404, 448, 470, 496, 550, 559, 569, 594, 623, 667, 682, 757, 795, 828, 890, 897, 924, 935, 978, 999, 1005, 1011, 1027, 1074, 1083, 1084, 1145, 1154, 1186, 1186, 1200, 1220, 1244, 1261, 1270, 1295, 1311, 1324, 1341, 1354, 1362, 1365, 1371, 1395, 1399, 1422, 1423, 1480, 1502, 1508, 1518, 1518, 1618, 1826, 2298, 3028, 3064, 3080, 3091, 3104, 3107, 3128, 3151, 3158, 3165, 3480, 3825
Zero-point energy: 147.7 kcal/mol
Entropy at 298.15 K (vibrations below 60 cm^-1 counted as 60): 623.3 J/(mol K)
Rotational constants (GHz): 0.412, 0.200, 0.174

CO[C@H](N[Si](C)(C)C)c1cncnc1N(C)c1ncncn1, C13H21N7OSi:

43
CO[C@H](N[Si](C)(C)C)c1cncnc1N(C)c1ncncn1 C13H21N7OSi
H -0.024 -2.731 -1.957
H -4.604 -1.520 1.183
C -0.336 -0.262 -2.236
H -0.225 0.859 0.280
H -0.079 3.294 -1.036
H 2.135 1.621 2.901
H 3.606 0.683 2.670
H 0.317 -0.039 -5.391
H 2.397 -0.276 -0.296
N -1.129 -1.077 -1.391
Si 1.614 -0.591 1.942
C -1.009 -2.523 -1.552
H 2.553 0.337 4.044
N -2.368 0.771 -0.747
H 1.838 -3.016 1.498
N -2.957 -1.424 -0.033
H 3.420 -2.235 1.543
C 2.564 0.622 2.991
H -1.120 -2.999 -0.584
N -0.403 -0.542 -3.531
N -4.247 0.445 0.672
C -3.406 1.194 -0.043
C 0.367 3.217 -0.040
N 1.181 1.179 -3.977
C 0.737 0.900 -0.234
O 1.318 2.172 0.033
C 1.247 1.423 -2.663
H -0.436 3.062 0.686
C -3.956 -0.855 0.625
H -1.767 -2.911 -2.231
C 0.368 0.193 -4.336
C -2.178 -0.561 -0.708
C -0.154 -0.670 2.529
H 1.920 2.206 -2.341
N 1.564 -0.149 0.261
C 0.518 0.713 -1.721
H -0.759 -1.324 1.899
H -0.623 0.316 2.545
H 2.574 -2.584 3.045
H -3.589 2.261 -0.052
C 2.434 -2.262 2.012
H 0.890 4.140 0.193
H -0.192 -1.057 3.549

Harmonic vibrations (cm^-1): 16, 23, 33, 42, 56, 62, 79, 81, 99, 116, 135, 146, 148, 158, 166, 178, 183, 189, 200, 222, 232, 253, 289, 290, 315, 339, 364, 373, 390, 451, 486, 500, 542, 555, 580, 620, 626, 654, 672, 674, 695, 703, 706, 763, 767, 771, 800, 832, 836, 854, 861, 881, 912, 950, 963, 984, 990, 1002, 1017, 1047, 1107, 1124, 1139, 1153, 1171, 1174, 1182, 1188, 1193, 1215, 1222, 1234, 1288, 1290, 1295, 1295, 1315, 1320, 1359, 1402, 1420, 1425, 1430, 1447, 1453, 1455, 1459, 1461, 1469, 1470, 1476, 1477, 1485, 1486, 1499, 1510, 1515, 1551, 1580, 1605, 1620, 1634, 3003, 3022, 3025, 3027, 3061, 3061, 3066, 3102, 3106, 3108, 3109, 3115, 3117, 3143, 3143, 3173, 3180, 3185, 3190, 3194, 3569
Zero-point energy: 217.5 kcal/mol
Entropy at 298.15 K (vibrations below 60 cm^-1 counted as 60): 691.7 J/(mol K)
Rotational constants (GHz): 0.289, 0.252, 0.192